Relaxed molecules, computed positions (Å). Atoms in the order of the SMILES, hydrogens last

CC#CC[C@H](CC=O)C(=O)OC

C1: at (0.364, 3.533, -0.906)
C2: at (0.186, 2.095, -1.082)
C3: at (0.047, 0.907, -1.244)
C4: at (-0.126, -0.540, -1.371)
C5: at (-0.495, -1.194, -0.027)
C6: at (-1.836, -0.717, 0.497)
C7: at (-3.005, -1.258, -0.272)
O8: at (-2.926, -2.070, -1.164)
C9: at (0.585, -0.946, 1.003)
O10: at (0.409, -0.494, 2.106)
O11: at (1.789, -1.313, 0.540)
C12: at (2.868, -1.091, 1.455)
H13: at (0.834, 3.971, -1.785)
H14: at (0.993, 3.740, -0.043)
H15: at (-0.595, 4.026, -0.754)
H16: at (-0.914, -0.767, -2.088)
H17: at (0.795, -0.987, -1.745)
H18: at (-0.537, -2.272, -0.196)
H19: at (-1.970, -1.002, 1.543)
H20: at (-1.891, 0.375, 0.488)
H21: at (-3.991, -0.872, 0.041)
H22: at (2.701, -1.640, 2.377)
H23: at (3.757, -1.449, 0.948)
H24: at (2.955, -0.031, 1.680)

Bonds of each atom but hydrogen, with their lengths:
C1: C2 1.460, H13 1.089, H14 1.088, H15 1.089
C2: C1 1.460, C3 1.207
C3: C2 1.207, C4 1.463
C4: C3 1.463, C5 1.540, H16 1.089, H17 1.090
C5: C4 1.540, C6 1.517, C9 1.513, H18 1.092
C6: C5 1.517, C7 1.500, H19 1.092, H20 1.093
C7: C6 1.500, O8 1.209, H21 1.104
O8: C7 1.209
C9: C5 1.513, O10 1.205, O11 1.341
O10: C9 1.205
O11: C9 1.341, C12 1.432
C12: O11 1.432, H22 1.086, H23 1.084, H24 1.087

Double bonds: C7=O8, C9=O10
Triple bond: C2#C3

C5 [C@H]: H18, C6, C9 anticlockwise seen from C4

C=CC/C(=N/O)C(C)C

C1: at (0.251, 1.741, 2.256)
C2: at (0.805, 1.519, 1.066)
C3: at (0.068, 1.579, -0.242)
C4: at (0.200, 0.305, -1.035)
N5: at (0.952, 0.403, -2.068)
O6: at (1.079, -0.827, -2.744)
C7: at (-0.466, -0.978, -0.601)
C8: at (0.516, -1.832, 0.205)
C9: at (-1.752, -0.739, 0.183)
H10: at (-0.803, 1.969, 2.351)
H11: at (0.835, 1.707, 3.164)
H12: at (1.864, 1.292, 1.002)
H13: at (-0.983, 1.803, -0.058)
H14: at (0.484, 2.379, -0.855)
H15: at (1.633, -0.583, -3.488)
H16: at (-0.709, -1.522, -1.514)
H17: at (1.416, -2.035, -0.372)
H18: at (0.798, -1.326, 1.128)
H19: at (0.052, -2.783, 0.469)
H20: at (-2.458, -0.126, -0.378)
H21: at (-1.551, -0.252, 1.136)
H22: at (-2.232, -1.695, 0.392)

Bonds of each atom but hydrogen, with their lengths:
C1: C2 1.331, H10 1.083, H11 1.080
C2: C1 1.331, C3 1.503, H12 1.085
C3: C2 1.503, C4 1.506, H13 1.090, H14 1.090
C4: C3 1.506, N5 1.281, C7 1.509
N5: C4 1.281, O6 1.409
O6: N5 1.409, H15 0.959
C7: C4 1.509, C8 1.531, C9 1.525, H16 1.090
C8: C7 1.531, H17 1.088, H18 1.090, H19 1.091
C9: C7 1.525, H20 1.090, H21 1.089, H22 1.090

Double bonds: C1=C2, C4=N5

C4=N5 Z: C7 and O6 on the same side